Bond strengths, calculated (gas phase, 298.15 K, some bonds left out, from a machine-learned potential, ±2 kJ/mol)

CN1CCN(C(=O)O)CC1:

bond: radicals formed; bond dissociation enthalpy (kJ/mol)
O-H: CN1CCN(C([O])=O)CC1 + [H]; 451.8
C-O: CN1CCN([C]=O)CC1 + [OH]; 451.0
C-N: CN1CC[N]CC1 + O=[C]O; 408.4
C-H: CN1C[CH]N(C(=O)O)CC1 + [H]; 397.5
C-H: [CH2]N1CCN(C(=O)O)CC1 + [H]; 390.7
C-H: CN1[CH]CN(C(=O)O)CC1 + [H]; 390.0
C-N: [CH3] + O=C(O)N1CC[N]CC1; 339.1

OCC(Cl)CCc1ccccc1:

C-H: OCC(Cl)CCc1cc[c]cc1 + [H]; 472.6
C-H: OCC(Cl)CCc1c[c]ccc1 + [H]; 471.2
C-H: OCC(Cl)CCc1[c]cccc1 + [H]; 470.0
O-H: [O]CC(Cl)CCc1ccccc1 + [H]; 448.1
C-C: [CH2]CC(Cl)CO + [c]1ccccc1; 434.7
C-H: OCC(Cl)[CH]Cc1ccccc1 + [H]; 411.8
C-H: OC[C](Cl)CCc1ccccc1 + [H]; 411.8
C-O: [OH] + [CH2]C(Cl)CCc1ccccc1; 397.8
C-H: O[CH]C(Cl)CCc1ccccc1 + [H]; 395.3
C-C: OC[CH]Cl + [CH2]Cc1ccccc1; 382.9
C-H: OCC(Cl)C[CH]c1ccccc1 + [H]; 373.9
C-Cl: OC[CH]CCc1ccccc1 + [Cl]; 368.9
C-C: [CH2]O + Cl[CH]CCc1ccccc1; 363.9
C-C: [CH2]C(Cl)CO + [CH2]c1ccccc1; 326.9

Oc1cccc2cc(F)[nH]c12:

C-F: Oc1cccc2c[c][nH]c12 + [F]; 543.0
C-H: Oc1cccc2[c]c(F)[nH]c12 + [H]; 509.5
C-H: Oc1cc[c]c2cc(F)[nH]c12 + [H]; 477.9
C-H: Oc1[c]ccc2cc(F)[nH]c12 + [H]; 476.8
C-H: Oc1c[c]cc2cc(F)[nH]c12 + [H]; 472.8
C-O: [OH] + Fc1cc2ccc[c]c2[nH]1; 469.5
N-H: Oc1cccc2c1[N]C(F)=C2 + [H]; 345.9
O-H: [O]c1cccc2cc(F)[nH]c12 + [H]; 338.4

c1cc2cscc2nn1:

C-H: [c]1scc2ccnnc12 + [H]; 502.2
C-H: [c]1scc2nnccc12 + [H]; 493.1
C-H: [c]1cc2cscc2nn1 + [H]; 466.2
C-H: [c]1cnnc2cscc12 + [H]; 464.3

CC(C)(C)COC(=O)NCCl:

N-H: CC(C)(C)COC(=O)[N]CCl + [H]; 459.3
C-H: [CH2]C(C)(C)COC(=O)NCCl + [H]; 429.9
C-N: CC(C)(C)CO[C]=O + [NH]CCl; 423.7
C-O: CC(C)(C)C[O] + O=[C]NCCl; 420.9
C-H: CC(C)(C)[CH]OC(=O)NCCl + [H]; 414.6
C-H: CC(C)(C)COC(=O)N[CH]Cl + [H]; 400.6
C-N: CC(C)(C)COC([NH])=O + [CH2]Cl; 398.7
C-O: [CH2]C(C)(C)C + [O]C(=O)NCCl; 386.6
C-C: C[C](C)C + [CH2]OC(=O)NCCl; 368.0
C-C: [CH3] + C[C](C)COC(=O)NCCl; 366.3
C-Cl: [CH2]NC(=O)OCC(C)(C)C + [Cl]; 331.4

CC(C)c1nnno1:

C-H: [CH2]C(C)c1nnno1 + [H]; 431.5
C-H: C[C](C)c1nnno1 + [H]; 364.2
C-C: [CH3] + C[CH]c1nnno1; 334.5

O=C(O)c1c[nH]c2cc(Br)ccc12:

C-H: O=C(O)c1[c][nH]c2cc(Br)ccc12 + [H]; 504.4
C-C: O=[C]O + Brc1ccc2[c]c[nH]c2c1; 488.1
C-H: O=C(O)c1c[nH]c2[c]c(Br)ccc12 + [H]; 481.3
C-H: O=C(O)c1c[nH]c2cc(Br)c[c]c12 + [H]; 480.9
C-H: O=C(O)c1c[nH]c2cc(Br)[c]cc12 + [H]; 478.3
O-H: [O]C(=O)c1c[nH]c2cc(Br)ccc12 + [H]; 460.9
C-O: O=[C]c1c[nH]c2cc(Br)ccc12 + [OH]; 456.6
N-H: O=C(O)C1=C[N]c2cc(Br)ccc21 + [H]; 396.7
C-Br: O=C(O)c1c[nH]c2c[c]ccc12 + [Br]; 344.3

CC(=O)C1c2cccnc2CCC1(F)Cl:

C-H: CC(=O)C1c2c[c]cnc2CCC1(F)Cl + [H]; 475.5
C-H: CC(=O)C1c2[c]ccnc2CCC1(F)Cl + [H]; 467.7
C-F: CC(=O)C1[C](Cl)CCc2ncccc21 + [F]; 463.4
C-H: CC(=O)C1c2cc[c]nc2CCC1(F)Cl + [H]; 449.0
C-H: CC(=O)C1c2cccnc2C[CH]C1(F)Cl + [H]; 412.8
C-H: [CH2]C(=O)C1c2cccnc2CCC1(F)Cl + [H]; 402.3
C-H: CC(=O)C1c2cccnc2[CH]CC1(F)Cl + [H]; 367.6
C-H: CC(=O)[C]1c2cccnc2CCC1(F)Cl + [H]; 355.3
C-C: [CH3] + O=[C]C1c2cccnc2CCC1(F)Cl; 353.8
C-Cl: CC(=O)C1[C](F)CCc2ncccc21 + [Cl]; 351.3
C-C: C[C]=O + FC1(Cl)[CH]c2cccnc2CC1; 283.1